# Geometry (computed, gas phase, Å, at the energy minimum)

## CO[C@H]1C[C@H](C(N)=O)O[C@@H]1S(=O)(=O)c1ccc(S(N)(=O)=O)cc1F, C12H15FN2O7S2

39
CO[C@H]1C[C@H](C(N)=O)O[C@@H]1S(=O)(=O)c1ccc(S(N)(=O)=O)cc1F C12H15FN2O7S2
H -3.3994 -1.4464 4.9587
C -0.7350 -2.3450 -2.8222
H 5.1771 -0.0678 -1.7257
N -2.4575 -1.0880 4.9134
H 0.3008 1.0091 3.9794
O 3.2883 -0.4372 -2.3327
S 0.1524 1.4516 -0.9026
H 1.2894 -2.6472 -2.2677
H -2.6814 -1.8240 -2.9308
H 0.3372 -0.1712 -3.7622
C -1.9299 0.9803 0.8067
C 4.2331 0.4637 -1.7843
N -1.8036 -1.5768 -2.5117
H 1.9503 0.0800 -0.2665
H 4.3441 1.3420 -2.4244
O -1.4890 1.0345 5.7384
S -2.4186 0.5412 4.7769
C -0.3211 0.9876 3.0969
O 0.5055 -1.1273 -1.1073
C -1.6938 0.7933 3.1813
H -3.5751 0.6715 2.1598
F 1.5469 1.3559 1.7422
O -0.9195 1.3176 -1.8541
O -0.7961 -3.3824 -3.4535
H 2.0786 1.1611 -2.8238
C -2.5082 0.7975 2.0547
O -3.7663 0.9973 4.6991
C 0.6116 -1.8024 -2.3744
H -1.6727 -0.6489 -2.1432
H -2.5297 0.9920 -0.0911
C 2.0085 0.1333 -2.4578
H 3.9461 0.7963 -0.7833
H -1.8522 -1.4281 5.6454
C 0.2274 1.1762 1.8437
C 1.2651 0.0472 -1.1140
C 1.1555 -0.7563 -3.3442
C -0.5561 1.1728 0.6951
O 0.9450 2.6415 -0.8687
H 1.7421 -1.1945 -4.1455

Rotational constants (GHz): 0.365, 0.113, 0.100

## CO[C@H]1C[C@@H](C(N)=O)O[C@H]1S(=O)(=O)c1ccc(S(N)(=O)=O)cc1F, C12H15FN2O7S2

39
CO[C@H]1C[C@@H](C(N)=O)O[C@H]1S(=O)(=O)c1ccc(S(N)(=O)=O)cc1F C12H15FN2O7S2
O -2.2799 0.4220 5.3196
C 2.4806 0.0880 -4.0256
N 2.6315 1.4144 -3.8511
N -3.6045 2.2932 4.3959
C 1.9022 -0.2103 -0.6564
H 2.6866 1.8031 -2.9255
C -1.7137 0.7526 0.4192
O -0.1449 0.9016 -1.9801
H -0.5612 -3.3200 -1.6259
H -1.3698 -3.1125 -0.0584
C -0.3577 1.0063 0.6000
H 2.3136 -0.0951 0.3450
H 2.4153 2.0120 -4.6277
S -3.0956 0.7500 4.1969
H 2.0534 -2.3244 -0.5232
H -2.0789 0.6061 -0.5866
O 0.0833 -1.7590 -0.4164
C -2.0287 0.8529 2.7899
H 0.5521 -1.2275 -2.9288
C -0.6757 1.0876 2.9969
F 1.4498 1.3712 2.0688
C -0.4148 -3.0743 -0.5727
H -0.2648 1.1885 3.9903
H -3.2974 2.6817 5.2750
H 3.5689 -1.3633 -2.9432
H -4.5949 2.3922 4.2304
S 0.6764 1.1388 -0.8296
O 2.2466 -0.4545 -5.0900
C 1.4535 -1.6550 -2.4956
O 2.9011 0.0272 -1.6016
C 0.1424 1.1657 1.8860
O 1.4275 2.3557 -0.7390
C 2.6681 -0.7710 -2.7849
H 0.2677 -3.8017 -0.1247
C -2.5594 0.6799 1.5162
C 1.3597 -1.5993 -0.9689
H -3.6112 0.4689 1.3955
O -4.2232 -0.0316 3.8098
H 1.5958 -2.6602 -2.8795

Rotational constants (GHz): 0.537, 0.103, 0.098

## CO[C@H]1C[C@H]([C@@H](S)c2cc(N(C)O)n[nH]2)C[C@H]1S, C11H19N3O2S2

37
CO[C@H]1C[C@H]([C@@H](S)c2cc(N(C)O)n[nH]2)C[C@H]1S C11H19N3O2S2
C 1.3718 -0.8917 0.7450
C -1.1657 0.6150 3.0641
C 0.2639 0.1487 2.8033
H 2.3264 0.6490 -6.0010
H -0.1626 -2.6381 0.1950
H 0.8797 1.1433 0.9986
S 0.8305 -2.6056 1.0921
C 1.5055 0.3874 -1.5349
S -1.2521 2.4311 2.9699
C 2.1654 -0.0328 -5.1714
H 1.4950 2.5075 -4.0487
H -1.2674 1.0766 0.2170
H 1.2252 -0.5715 -5.3087
H 1.0082 0.7564 3.3163
H 2.3039 -0.8280 1.3149
N 2.4754 -1.2801 -2.7399
H -2.4417 2.4791 2.3565
C 0.4258 0.1898 1.2707
C 1.6797 -0.7031 -0.7074
C 2.0262 -0.0332 -2.7775
H -1.9816 -1.1264 2.1583
H -3.8774 0.6589 3.5794
H -1.5309 0.2945 4.0376
H 2.9824 -0.7457 -5.1159
H -1.1416 -0.6519 -0.0418
H -5.1024 0.4711 2.3083
H 2.4544 -2.6046 -1.1829
H -4.1629 -0.9382 2.8483
N 2.2707 -1.6574 -1.4584
N 2.1628 0.7418 -3.9404
C -4.1282 0.1370 2.6520
O -3.2018 0.4324 1.6256
H 0.3615 -0.8784 3.1616
C -1.0052 0.1358 0.6976
C -1.9154 -0.0589 1.9033
O 1.0597 1.6538 -3.9871
H 1.0627 1.3362 -1.2994

Rotational constants (GHz): 0.550, 0.172, 0.152

## CO[C@H]1C[C@H]([C@@H](S)c2cc(N(C)O)n[nH]2)C[C@@H]1S, C11H19N3O2S2

37
CO[C@H]1C[C@H]([C@@H](S)c2cc(N(C)O)n[nH]2)C[C@@H]1S C11H19N3O2S2
H 0.3117 0.1055 -2.2311
N -0.2186 -2.9061 -0.3710
H -0.0302 -2.1771 3.6905
H 1.5701 -4.2639 2.6872
N -0.8670 -2.0663 -1.2070
C -1.4277 -1.0098 -0.5818
N 0.1184 -2.9690 1.9790
C 0.6536 1.7426 -0.0203
H 0.8617 0.7043 0.2674
H -1.9156 2.0937 -1.9846
C -0.3754 -2.3462 0.8214
H 1.8173 2.9653 2.7609
O 1.3517 2.6220 0.8246
H -1.6827 -0.1905 -3.6368
H 1.4354 1.2663 2.3909
C -1.1293 -1.1571 0.7587
C 1.0832 1.9495 -1.4597
C 0.0335 1.1633 -2.2396
C -2.1298 0.0975 -1.3096
H -1.0276 3.0565 -0.0923
H 1.0358 -4.5487 1.0163
H -1.3900 -0.5092 1.5737
C -1.2865 1.3784 -1.4557
H -1.4019 1.5526 0.7435
H 0.1330 2.4722 2.5024
C 1.1681 2.3075 2.1907
H 3.3554 2.1399 -0.9120
H 1.0095 3.0141 -1.6898
O 0.4699 -1.9338 2.9077
H -0.0321 1.4872 -3.2765
H -3.0258 0.3554 -0.7430
C 1.2967 -3.7911 1.7488
H 2.1322 -3.1975 1.3715
S 2.7556 1.3789 -1.8349
S -2.7900 -0.4370 -2.9272
H -1.0058 -2.3279 -2.1664
C -0.8565 1.9787 -0.0959

Rotational constants (GHz): 0.347, 0.292, 0.208

## CO[C@H]1C[C@](C)(Cl)[C@H](F)[C@H](N)[C@H]1/C=N\c1cccc(CN)c1, C16H23ClFN3O

45
CO[C@H]1C[C@](C)(Cl)[C@H](F)[C@H](N)[C@H]1/C=N\c1cccc(CN)c1 C16H23ClFN3O
F -2.7002 -0.5288 -1.5847
C 1.1761 -1.7649 -0.4491
H 0.6227 1.0168 5.4807
H -0.9439 0.9365 -4.8016
H 0.7862 0.8934 0.1022
C 0.0248 -0.8729 -0.8413
C 1.1561 -0.5408 2.5644
C 2.4132 1.7784 -1.5900
H 2.6989 1.9155 -0.5432
C -1.7236 -0.4071 -2.5690
H -0.2864 2.5280 -1.4853
H 1.8893 2.6736 -1.9338
H 1.9194 1.2773 4.3295
H -1.2524 -0.5260 4.9431
O 1.6322 0.6136 -1.7472
H -0.1855 2.3162 -4.0071
C 0.4886 0.5827 -0.9066
C -0.6412 1.5031 -1.3732
H -1.9682 -2.5137 3.6579
C -0.4153 1.2572 -3.9051
Cl -2.7746 2.0474 -2.9284
C 0.4363 -0.1188 3.6799
C -0.3814 -2.3668 2.2285
H 0.5191 0.7107 -3.8101
N -0.9812 -2.7238 -2.0368
H -1.7912 -2.7876 -1.4322
N 0.1842 2.3570 3.9592
H 3.3087 1.6433 -2.1894
C -0.6951 -0.8362 4.0683
H -1.4035 1.5107 -0.5931
H -0.6775 -3.2429 1.6681
C -0.5750 -1.3334 -2.1693
C -1.0968 -1.9541 3.3465
H -2.1783 -0.7322 -3.5069
H -1.2433 -3.1135 -2.9325
H -0.7504 -0.9324 -0.0739
H -0.8190 2.2521 4.0467
H 1.7946 -2.1393 -1.2600
N 1.5183 -2.0932 0.7307
C 0.8432 1.1308 4.4195
C 0.7459 -1.6507 1.8267
H 0.1958 -1.2826 -2.9409
H 0.3638 2.4850 2.9709
C -1.2896 1.0485 -2.6777
H 2.0562 -0.0159 2.2658

Rotational constants (GHz): 0.368, 0.165, 0.156

## CO[C@H]1C[C@](C)(Cl)[C@@H](F)[C@H](N)[C@@H]1/C=N\c1cccc(CN)c1, C16H23ClFN3O

45
CO[C@H]1C[C@](C)(Cl)[C@@H](F)[C@H](N)[C@@H]1/C=N\c1cccc(CN)c1 C16H23ClFN3O
H -0.9231 -2.6753 -2.2744
H -0.5081 -4.2588 2.7714
C 0.9048 2.3329 -1.1388
H 1.7488 -3.4192 -0.0088
C -0.3251 -3.1881 2.7470
C 0.1796 -1.1203 -0.4160
C -0.2134 -2.5969 -0.3623
H 1.3033 -1.0132 2.8642
H 0.7656 0.4572 0.9327
N -0.2904 4.2203 1.0238
H -1.2869 4.0407 1.0219
O -0.9281 -0.4500 1.6448
N 1.7240 0.1656 -1.8740
H -0.4122 5.4242 -0.7552
C -1.1252 2.2270 -3.0276
H -1.1880 -2.6658 0.1322
C 0.7683 -3.4062 0.4680
H -1.6959 4.1673 -2.2956
N -0.2184 -3.1410 -1.7168
C 0.7796 1.2138 -1.9553
H -0.1489 -2.8350 3.7607
F 0.3207 -4.7230 0.4803
C -1.6280 0.7280 1.2851
H -1.8477 0.7630 0.2139
H -2.5631 0.7175 1.8377
C 1.2660 -1.4032 1.8477
H -1.9093 2.1895 -3.7711
C -1.0064 3.3389 -2.1966
H 1.1903 4.8790 -0.2693
Cl 2.2956 -3.7504 2.6505
H 2.1939 -1.6668 -1.2139
C 0.0122 3.3982 -1.2506
H -1.1972 -2.6711 2.3551
H 1.7060 2.3750 -0.4117
C 0.1433 4.5816 -0.3310
H -0.4622 -4.1227 -1.6903
H -0.1386 4.9977 1.6539
C -0.2357 1.1683 -2.9148
H -0.3075 0.3082 -3.5668
H -0.6273 -0.5725 -0.9073
C 0.3309 -0.5453 1.0053
C 1.4385 -0.8862 -1.2154
C 0.8944 -2.8862 1.8934
H 2.2695 -1.3131 1.4261
H -1.0490 1.6163 1.5479

Rotational constants (GHz): 0.487, 0.151, 0.134